## Electron affinities of radicals, calculated (isolated molecules, 298.15 K, machine-learned potential, ±0.03 eV)

radical: anion | electron affinity (eV)
- NC1CCC[C](C(=O)CC(=O)O)C1NC(=O)c1ccoc1: NC1CCC[C-](C(=O)CC(=O)O)C1NC(=O)c1ccoc1 | 2.975
- NC1CCCC(C(=O)[CH]C(=O)O)C1NC(=O)c1ccoc1: NC1CCCC(C(=O)[CH-]C(=O)O)C1NC(=O)c1ccoc1 | 3.341
- NC1CCCC(C(=O)CC([O])=O)C1NC(=O)c1ccoc1: NC1CCCC(C(=O)CC(=O)[O-])C1NC(=O)c1ccoc1 | 4.073
- NC1CCCC(C(=O)CC(=O)O)C1[N]C(=O)c1ccoc1: NC1CCCC(C(=O)CC(=O)O)C1[N-]C(=O)c1ccoc1 | 3.692
- COC(C)=N[O]: COC(C)=N[O-] | 1.500